# Computed conformers (gas phase, atoms numbered as in the SMILES, hydrogens last, from a machine-learned potential, ±0.1 kcal/mol)

## CC(=N)C(F)(F)F

conformer: shape | energy above the lowest (kcal/mol)
- 1: C1-C2-C4-F5 180° | 0.00
- 2: C1-C2-C4-F5 -58° | 1.42

11
CC(=N)C(F)(F)F conformer 1, 0.00 kcal/mol
C 0.409 -0.960 -0.970
C 0.426 -0.024 0.193
N 1.450 0.133 0.923
C -0.875 0.728 0.440
F -0.796 1.544 1.490
F -1.205 1.467 -0.624
F -1.880 -0.124 0.664
H -0.369 -1.712 -0.842
H 0.193 -0.418 -1.890
H 1.377 -1.442 -1.047
H 1.269 0.809 1.663

11
CC(=N)C(F)(F)F conformer 2, 1.42 kcal/mol
C 0.321 -0.783 -0.958
C 0.148 0.425 -0.088
N 0.547 1.609 -0.299
C -0.603 0.174 1.210
F -1.817 -0.333 0.946
F 0.049 -0.738 1.947
F -0.763 1.257 1.945
H 0.847 -0.514 -1.870
H 0.885 -1.550 -0.430
H -0.649 -1.207 -1.213
H 1.036 1.660 -1.191

## C/C(=N/O)[C@@H]1CO1

- 1: C2-N3-O4-H11 -177°; C1-C2-C5-C6 57° | 0.00
- 2: C2-N3-O4-H11 179°; C1-C2-C5-C6 -150° | 4.76
- 3: C2-N3-O4-H11 6°; C1-C2-C5-C6 -116°; hydrogen bond O4-H···O7 1.78 Å | 4.89

14
C/C(=N/O)[C@@H]1CO1 conformer 1, 0.00 kcal/mol
C 1.137 -1.280 0.278
C 0.586 0.108 0.275
N 1.086 0.943 1.104
O 0.461 2.203 1.000
C -0.493 0.460 -0.681
C -1.746 -0.302 -0.694
O -0.757 -0.515 -1.695
H 1.582 -1.511 -0.687
H 0.344 -2.009 0.447
H 1.883 -1.371 1.063
H 0.955 2.722 1.636
H -0.516 1.486 -1.019
H -2.651 0.185 -1.032
H -1.873 -1.120 0.005

14
C/C(=N/O)[C@@H]1CO1 conformer 2, 4.76 kcal/mol
C -1.897 -0.651 0.163
C -0.434 -0.468 -0.097
N 0.090 -1.297 -0.919
O 1.452 -1.072 -1.144
C 0.218 0.651 0.642
C 1.369 1.433 0.168
O 1.514 0.470 1.208
H -2.282 -1.472 -0.434
H -2.072 -0.860 1.219
H -2.445 0.259 -0.086
H 1.669 -1.779 -1.755
H -0.469 1.157 1.312
H 1.839 1.165 -0.765
H 1.448 2.464 0.489

14
C/C(=N/O)[C@@H]1CO1 conformer 3, 4.89 kcal/mol
C 0.428 1.210 -1.486
C -0.294 0.208 -0.637
N -1.083 -0.597 -1.247
O -1.776 -1.534 -0.499
C 0.037 0.265 0.814
C 0.694 -0.857 1.496
O -0.686 -0.558 1.745
H 1.509 1.113 -1.365
H 0.155 2.226 -1.200
H 0.170 1.052 -2.528
H -1.603 -1.361 0.442
H 0.237 1.262 1.192
H 1.351 -0.660 2.331
H 0.862 -1.770 0.941

## C=C(C(=O)O)[C@@H]1N(B(O)O)[C@@H](OC)N[C@@H]2CSCC[C@@]12C

- 1: C1-C2-C3-O4 30°; C2-C3-O5-H24 178°; C1-C2-C6-N7 37°; C6-N7-B8-O9 0°; N7-B8-O9-H26 7°; C2 on C6 equatorial; B8 on N7 equatorial; O12 on C11 axial; C16 on C15 equatorial; C19 on C20 equatorial; C21 on C20 axial; N14 on C15 equatorial; C21 on C20 axial; C6 on C20 equatorial | 0.00
- 2: C1-C2-C3-O4 -5°; C2-C3-O5-H24 -180°; C1-C2-C6-N7 -134°; C6-N7-B8-O9 179°; N7-B8-O9-H26 -172°; C2 on C6 equatorial; B8 on N7 equatorial; O12 on C11 axial; C16 on C15 equatorial; C19 on C20 equatorial; C21 on C20 axial; N14 on C15 equatorial; C21 on C20 axial; C6 on C20 equatorial | 2.61

## C=C(C(=O)O)[C@@H]1N(B(O)O)[C@@H](OC)N[C@H]2CSCC[C@@]21C

- 1: C1-C2-C3-O4 172°; C2-C3-O5-H24 179°; C1-C2-C6-N7 101°; C6-N7-B8-O9 151°; N7-B8-O9-H26 -2°; C2 on C6 axial; B8 on N7 axial; O12 on C11 equatorial; C16 on C15 equatorial; C19 on C20 equatorial; C21 on C20 axial; N14 on C15 equatorial; C21 on C20 axial; C6 on C20 equatorial; hydrogen bond O9-H···O12 1.97 Å; hydrogen bond O10-H···O4 1.96 Å | 0.00
- 2: C1-C2-C3-O4 16°; C2-C3-O5-H24 178°; C1-C2-C6-N7 30°; C6-N7-B8-O9 171°; N7-B8-O9-H26 -20°; hydrogen bond O9-H···O12 1.98 Å | 0.68
- 3: C1-C2-C3-O4 161°; C2-C3-O5-H24 178°; C1-C2-C6-N7 60°; C6-N7-B8-O9 -20°; N7-B8-O9-H26 179°; C2 on C6 axial; B8 on N7 axial; O12 on C11 equatorial; C16 on C15 equatorial; C19 on C20 equatorial; C21 on C20 axial; N14 on C15 equatorial; C21 on C20 axial; C6 on C20 equatorial; hydrogen bond O10-H···O12 1.88 Å | 1.34
- 4: C1-C2-C3-O4 15°; C2-C3-O5-H24 178°; C1-C2-C6-N7 32°; C6-N7-B8-O9 24°; N7-B8-O9-H26 -175° | 6.20
- 5: C1-C2-C3-O4 -114°; C2-C3-O5-H24 8°; C1-C2-C6-N7 -139°; C6-N7-B8-O9 -171°; N7-B8-O9-H26 -4°; hydrogen bond O9-H···O12 1.86 Å | 7.16

## C=C(C(=O)O)[C@@H]1N(B(O)O)[C@@H](OC)N[C@H]2CSCC[C@]21C

- 1: C1-C2-C3-O4 -150°; C2-C3-O5-H24 -176°; C1-C2-C6-N7 45°; C6-N7-B8-O9 -159°; N7-B8-O9-H26 178°; hydrogen bond O10-H···O4 2.23 Å | 0.00
- 2: C1-C2-C3-O4 27°; C2-C3-O5-H24 177°; C1-C2-C6-N7 37°; C6-N7-B8-O9 -157°; N7-B8-O9-H26 179° | 1.83

## C=C(C(=O)O)[C@@H]1N(B(O)O)[C@H](OC)N[C@@H]2CSCC[C@@]12C

- 1: C1-C2-C3-O4 179°; C2-C3-O5-H24 -180°; C1-C2-C6-N7 45°; C6-N7-B8-O9 176°; N7-B8-O9-H26 3°; C2 on C6 equatorial; B8 on N7 equatorial; O12 on C11 equatorial; C16 on C15 equatorial; C19 on C20 equatorial; C21 on C20 axial; N14 on C15 equatorial; C21 on C20 axial; C6 on C20 equatorial; hydrogen bond O9-H···O12 1.84 Å | 0.00
- 2: C1-C2-C3-O4 5°; C2-C3-O5-H24 179°; C1-C2-C6-N7 44°; C6-N7-B8-O9 177°; N7-B8-O9-H26 3°; C2 on C6 equatorial; B8 on N7 equatorial; O12 on C11 equatorial; C16 on C15 equatorial; C19 on C20 equatorial; C21 on C20 axial; N14 on C15 equatorial; C21 on C20 axial; C6 on C20 equatorial; hydrogen bond O9-H···O12 1.85 Å | 1.10
- 3: C1-C2-C3-O4 -145°; C2-C3-O5-H24 -175°; C1-C2-C6-N7 43°; C6-N7-B8-O9 -176°; N7-B8-O9-H26 3°; hydrogen bond O9-H···O12 1.89 Å; hydrogen bond O10-H···O4 2.14 Å | 2.40
- 4: C1-C2-C3-O4 33°; C2-C3-O5-H24 176°; C1-C2-C6-N7 38°; C6-N7-B8-O9 -178°; N7-B8-O9-H26 4°; hydrogen bond O9-H···O12 1.88 Å | 4.23